Isomers, computed (gas phase, 298.15 K)

C14H20FN5O3 (±0.014 eV):

| isomer | relative enthalpy (eV) |
| --- | --- |
| CC(C)(C/C=N\O)C(C)(C)N(C(=O)CC#N)c1nc(O)[nH]c1F | 0.000 |
| CC(C)(C/C=N/O)C(C)(C)N(C(=O)CC#N)c1nc(O)[nH]c1F | 0.008 |

C6H5Cl2N (±0.018 eV):

| isomer | relative enthalpy (eV) |
| --- | --- |
| ClC(Cl)c1ccncc1 | 0.359 |
| Cc1cnc(Cl)cc1Cl | 0.000 |

C14H16N4O5S (±0.04 eV):

| isomer | relative enthalpy (eV) |
| --- | --- |
| N[C@@]1(Sc2cocn2)CN[C@@H]([C@H](O)c2ccccc2[N+](=O)[O-])OC1 | 3.146 |
| NC(=O)c1c(S(=O)(=O)CO)nc(/C=N/c2ccccc2)n1CCO | 0.000 |

C3H3FN2 (±0.013 eV):

| isomer | relative enthalpy (eV) |
| --- | --- |
| Fc1ncc[nH]1 | 0.000 |
| Fc1cn[nH]c1 | 0.743 |

C7H16N4OSi (±0.02 eV):

| isomer | relative enthalpy (eV) |
| --- | --- |
| CC[Si@@](C)(CCCN)c1nnon1 | 2.818 |
| C[C@@H](NNc1cnno1)[Si](C)(C)C | 2.971 |
| C[Si](C)(C)N(CCO)c1nnc[nH]1 | 0.000 |

C6H6N2O (±0.018 eV):

| isomer | relative enthalpy (eV) |
| --- | --- |
| CC#C/C(CC#N)=N\O | 3.503 |
| Nc1ccncc1C=O | 0.000 |